# Calculated enthalpies of isomers (isolated molecules, 298.15 K, machine-learned potential, ±0.3 kcal/mol)

## C2H2FN3O

{"isomer": "Oc1n[nH]nc1F", "relative_enthalpy_kcal_per_mol": 0.0}
{"isomer": "[N-]=[N+]=NC(=O)CF", "relative_enthalpy_kcal_per_mol": 10.4}

## C9H11FN8O5S

{"isomer": "CN1C[C@H](S(=O)(=O)Nc2nc(F)c[nH]2)N[C@@H]1C(=O)Oc1nnno1", "relative_enthalpy_kcal_per_mol": 0.0}
{"isomer": "CN1C[C@H](S(=O)(=O)Nc2nc(F)c[nH]2)N[C@H]1C(=O)Oc1nnno1", "relative_enthalpy_kcal_per_mol": 2.3}

## C8H17N

{"isomer": "CC[C@H]1C[N@]1C(C)(C)C", "relative_enthalpy_kcal_per_mol": 0.0}
{"isomer": "CC[C@H]1C[N@@]1C(C)(C)C", "relative_enthalpy_kcal_per_mol": 6.2}

## C3H2ClN3O

{"isomer": "[N-]=[N+]=NC(=O)/C=C/Cl", "relative_enthalpy_kcal_per_mol": 0.0}
{"isomer": "[N-]=[N+]=NC(=O)/C=C\\Cl", "relative_enthalpy_kcal_per_mol": 2.9}

## C9H16O3Si

{"isomer": "CC(=O)[C@H](O)/C=C/C(=O)[Si](C)(C)C", "relative_enthalpy_kcal_per_mol": 0.0}
{"isomer": "CC(=O)[C@H](O)/C=C\\C(=O)[Si](C)(C)C", "relative_enthalpy_kcal_per_mol": 0.2}

## C14H23NO3S

{"isomer": "ON[C@]12CS[C@H]1OC[C@@H]2O[C@H]1CC[C@@H]2CCCC[C@H]21", "relative_enthalpy_kcal_per_mol": 0.0}
{"isomer": "ON[C@]12CS[C@H]1OC[C@H]2O[C@@H]1CC[C@H]2CCCC[C@H]21", "relative_enthalpy_kcal_per_mol": 0.9}
{"isomer": "ON[C@]12CS[C@H]1OC[C@@H]2O[C@H]1CC[C@H]2CCCC[C@@H]21", "relative_enthalpy_kcal_per_mol": 3.2}
{"isomer": "ON[C@]12CS[C@H]1OC[C@H]2O[C@@H]1CC[C@@H]2CCCC[C@@H]21", "relative_enthalpy_kcal_per_mol": 3.3}

## C9H11F3

{"isomer": "C=C[C@H]1CCC=C[C@@H]1C(F)(F)F", "relative_enthalpy_kcal_per_mol": 0.0}
{"isomer": "C=C[C@H]1CCC=C[C@H]1C(F)(F)F", "relative_enthalpy_kcal_per_mol": 0.5}

## C13H19F3N2O5S

{"isomer": "CC(=O)NS(=O)(=O)[C@]12CCCC[C@H]1[C@H](OC(F)(F)F)[C@H](/C=N/O)C2", "relative_enthalpy_kcal_per_mol": 0.0}
{"isomer": "CC(=O)NS(=O)(=O)[C@]12CCCC[C@H]1[C@H](OC(F)(F)F)[C@H](/C=N\\O)C2", "relative_enthalpy_kcal_per_mol": 3.3}
{"isomer": "CC(=O)NS(=O)(=O)[C@]12CCCC[C@H]1[C@H](OC(F)(F)F)[C@@H](/C=N\\O)C2", "relative_enthalpy_kcal_per_mol": 3.7}
{"isomer": "CC(=O)NS(=O)(=O)[C@]12CCCC[C@@H]1[C@H](OC(F)(F)F)[C@H](/C=N\\O)C2", "relative_enthalpy_kcal_per_mol": 8.9}